Geometry (calculated, gas phase, Å, at the energy minimum):

17
C4H5F3O4S
O -0.508 -1.831 -1.681
S -1.833 -1.005 -1.526
H 0.198 1.859 0.185
O -1.407 0.075 -0.443
C -1.087 -0.392 0.830
C 1.999 0.783 0.293
O -2.084 -0.252 -2.690
H 0.176 -1.279 -2.083
F 2.767 1.788 -0.133
C -0.100 0.187 1.499
H 0.104 -0.175 2.496
H 1.047 1.983 1.727
F 2.731 0.043 1.130
O -2.765 -1.898 -0.961
F 1.732 0.013 -0.779
C 0.739 1.296 0.942
H -1.710 -1.195 1.194
SMILES: O=S(=O)(O)O/C=C\CC(F)(F)F